Proton affinities (computed, gas phase, 298.15 K, ±2 kJ/mol):

CC(=O)NCCc1cccc(CO)c1

ion formed: atom, proton affinity (kJ/mol)
- CC(=[OH+])NCCc1cccc(CO)c1: O, 947

C=CC(=C=O)C[Si](C)(C)C

- C=CC(=C=[OH+])C[Si](C)(C)C: O, 723

O=C(OCBr)c1cccc(C(F)(F)F)c1

- [OH+]=C(OCBr)c1cccc(C(F)(F)F)c1: O, 800

ONc1c[nH]cn1

- ONc1c[nH]c[nH+]1: N, 946
- O[NH2+]c1c[nH]cn1: N, 881

O=C(Cc1ccc([N+](=O)[O-])cc1)NO

- O=[N+]([O-])c1ccc(CC(=[OH+])NO)cc1: O, 844

c1csc(-c2ccno2)c1

- c1csc(-c2cc[nH+]o2)c1: N, 883

CN(C)C1CCCC1C(F)(F)F

- C[NH+](C)C1CCCC1C(F)(F)F: N, 949